Computed reaction enthalpies from bond strengths (isolated molecules, 298.15 K, bond dissociation enthalpies in kcal/mol, ±0.6 kcal/mol)

O=C(CCO)CC(O)c1ccc(F)cc1 + hydrogen chloride (Cl) -> OCCCl + O=CCC(O)c1ccc(F)cc1: ΔH 14.2 kcal/mol
  broken: C-C in O=C(CCO)CC(O)c1ccc(F)cc1 87.2, Cl-H in hydrogen chloride (Cl) 103.0
  formed: C-Cl in OCCCl 86.0, C-H in O=CCC(O)c1ccc(F)cc1 90.0